## Enthalpies of isomers (computed, gas phase, 298.15 K)

### C10H10O (±2 kJ/mol)

isomer: enthalpy above the lowest of these (kJ/mol)
CC(=O)/C=C/c1ccccc1: 0
C=Cc1cccc(C(C)=O)c1: 3
C/C=C/c1cccc(C=O)c1: 16
C=CCc1cccc(C=O)c1: 35
CC#CCc1cccc(O)c1: 111
C#CCCc1cccc(O)c1: 125
C#Cc1cccc(OCC)c1: 152
C#CCOc1cccc(C)c1: 176

### C6H10F2N2O3 (±2 kJ/mol)

N[C@@H](CC(=O)O)C(=O)NCC(F)F: 0
CC(=O)O[C@@H](N)C(=O)NCC(F)F: 17
COC(=O)CNC(=O)[C@@H](N)C(F)F: 44
COC(=O)[C@@H](N)C(=O)NCC(F)F: 51
O=C(O)[C@@H]1NCN[C@H](C(F)F)[C@H]1O: 80

### C10H12ClN5O2 (±1.2 kJ/mol)

CN(CCl)c1c(O/C=N\O)ccc(C#N)c1NN: 0
CN(CCl)c1c(O/C=N/O)ccc(C#N)c1NN: 6